## Calculated isomers (gas phase, 298.15 K, from a machine-learned potential, ±1.3 kJ/mol)

### C14H27NO2Si

isomer: enthalpy above the lowest of these (kJ/mol)
C[Si](C)(C)C1(CO[C@@H]2C[C@H](C(N)=O)C2)CCCC1: 0.0
C[Si](C)(C)C1(CO[C@@H]2C[C@@H](C(N)=O)C2)CCCC1: 1.4

### C13H17N5O5

CN[C@]1(C(=O)O)Cc2c(/C=N/O)ncnc2[C@H](C)N1C(=O)OC: 0.0
CN[C@]1(C(=O)O)Cc2c(/C=N/O)ncnc2[C@@H](C)N1C(=O)OC: 1.5
CN[C@]1(C(=O)O)Cc2c(/C=N\O)ncnc2[C@H](C)N1C(=O)OC: 5.9
CN[C@]1(C(=O)O)Cc2c(/C=N\O)ncnc2[C@@H](C)N1C(=O)OC: 6.4